Calculated conformers (isolated molecules, atoms numbered as in the SMILES, hydrogens last, ±0.4 kJ/mol):

CC(C)[C@H]1CC[C@H](C(C)C)C1/C=C\c1nncc(OC(F)(F)F)n1

conformer	shape	energy above the lowest (kJ/mol)
1	C1-C2-C4-C5 56°; C6-C7-C8-C9 63°; C7-C11-C12-C13 -111°; C12-C13-C14-N15 12°; C17-C18-O19-C20 -179°	0.00
2	C1-C2-C4-C5 168°; C6-C7-C8-C9 57°; C7-C11-C12-C13 128°; C12-C13-C14-N15 -3°; C17-C18-O19-C20 2°	5.98
3	C1-C2-C4-C5 -51°; C6-C7-C8-C9 -61°; C7-C11-C12-C13 -118°; C12-C13-C14-N15 -174°; C17-C18-O19-C20 -176°	6.50
4	C1-C2-C4-C5 55°; C6-C7-C8-C9 -68°; C7-C11-C12-C13 -118°; C12-C13-C14-N15 179°; C17-C18-O19-C20 -71°	9.92
5	C1-C2-C4-C5 72°; C6-C7-C8-C9 67°; C7-C11-C12-C13 -117°; C12-C13-C14-N15 -1°; C17-C18-O19-C20 -180°	10.77

CC(C)[C@@H]1CC[C@H](C(C)C)[C@H]1/C=C/c1nncc(OC(F)(F)F)n1

conformer	shape	energy above the lowest (kJ/mol)
1	C1-C2-C4-C5 -64°; C6-C7-C8-C9 66°; C7-C11-C12-C13 -132°; C12-C13-C14-N15 -180°; C17-C18-O19-C20 179°	0.00
2	C1-C2-C4-C5 57°; C6-C7-C8-C9 68°; C7-C11-C12-C13 -114°; C12-C13-C14-N15 -1°; C17-C18-O19-C20 -180°	4.61
3	C1-C2-C4-C5 -178°; C6-C7-C8-C9 159°; C7-C11-C12-C13 -123°; C12-C13-C14-N15 -178°; C17-C18-O19-C20 -179°	5.06
4	C1-C2-C4-C5 -53°; C6-C7-C8-C9 56°; C7-C11-C12-C13 -124°; C12-C13-C14-N15 0°; C17-C18-O19-C20 180°	5.96
5	C1-C2-C4-C5 -179°; C6-C7-C8-C9 -54°; C7-C11-C12-C13 5°; C12-C13-C14-N15 178°; C17-C18-O19-C20 180°	6.22